Conformers of CCc1nc(C(=O)OC)ncc1C[P@](C)CC(N)=O, computed (gas phase, atoms numbered as in the SMILES, hydrogens last, from a machine-learned potential, ±0.4 kJ/mol)

conformer	shape	ΔE (kJ/mol)
1	C1-C2-C3-N4 -85°; N4-C5-C6-O7 3°; C5-C6-O8-C9 -180°; C11-C12-C13-P14 -100°; C12-C13-P14-C15 173°	0.0
2	C1-C2-C3-N4 94°; N4-C5-C6-O7 -168°; C5-C6-O8-C9 -180°; C11-C12-C13-P14 63°; C12-C13-P14-C15 -179°	4.8
3	C1-C2-C3-N4 88°; N4-C5-C6-O7 -169°; C5-C6-O8-C9 -180°; C11-C12-C13-P14 99°; C12-C13-P14-C15 -74°	8.5
4	C1-C2-C3-N4 -90°; N4-C5-C6-O7 18°; C5-C6-O8-C9 -180°; C11-C12-C13-P14 -71°; C12-C13-P14-C15 -72°	11.0
5	C1-C2-C3-N4 0°; N4-C5-C6-O7 -172°; C5-C6-O8-C9 -180°; C11-C12-C13-P14 -69°; C12-C13-P14-C15 -73°	12.9